Computed molecules in contact (isolated molecules, best geometry found, against the relaxed molecules far apart, ±0.1 kcal/mol)

{"pair": "NC(=S)CBr with O=c1cccc[nH]1", "binding_energy_kcal_per_mol": 16.9}
{"pair": "CC(=N)N with CCl", "binding_energy_kcal_per_mol": 4.5}
{"pair": "C/C(O)=C/Cl with O", "binding_energy_kcal_per_mol": 5.4}
{"pair": "O=C(NO)NO with ClC(Cl)Cl", "binding_energy_kcal_per_mol": 6.3}
{"pair": "Nc1ccccc1 with O=C=O", "binding_energy_kcal_per_mol": 3.7}
{"pair": "c1cc[nH+]cc1 with O=S=O", "binding_energy_kcal_per_mol": 11.7}
{"pair": "C[P@@H]CC#N with CC=O", "binding_energy_kcal_per_mol": 6.5}
{"pair": "C[C@@H](S)C=O with N#Cc1ccccc1", "binding_energy_kcal_per_mol": 4.2}
{"pair": "C[C@@H]1CC[C@@H]1C with OC=O", "binding_energy_kcal_per_mol": 3.1}
{"pair": "CP(C)CCF with C=O", "binding_energy_kcal_per_mol": 4.3}
{"pair": "CS[C@@H]1C=N1 with CF", "binding_energy_kcal_per_mol": 3.5}
{"pair": "C=COCSC with Clc1ccccc1", "binding_energy_kcal_per_mol": 4.5}

21
NC(=S)CBr and O=c1cccc[nH]1, binding energy 16.9 kcal/mol
N -2.208 -1.102 -0.134
C -1.625 -2.250 0.117
S 0.016 -2.501 0.286
C -2.479 -3.487 0.274
Br -4.401 -3.225 0.088
H -3.214 -1.075 -0.210
H -1.668 -0.231 -0.240
H -2.322 -3.906 1.261
H -2.196 -4.215 -0.477
O -0.905 1.319 -0.399
C 0.295 1.591 -0.257
C 0.852 2.917 -0.322
C 2.187 3.127 -0.150
C 3.072 2.045 0.098
C 2.545 0.795 0.159
N 1.213 0.594 -0.014
H 0.161 3.724 -0.510
H 2.580 4.133 -0.201
H 4.129 2.198 0.237
H 3.129 -0.093 0.344
H 0.840 -0.359 0.048

15
CC(=N)N and CCl, binding energy 4.5 kcal/mol
C -0.957 1.199 -1.363
C 0.347 0.718 -0.793
N 1.069 -0.235 -1.245
N 0.789 1.438 0.295
H -1.234 0.613 -2.234
H -0.878 2.248 -1.646
H -1.746 1.107 -0.616
H 0.652 -0.617 -2.087
H 1.570 1.021 0.775
H 0.082 1.818 0.899
C 0.202 -1.931 1.599
Cl -1.391 -1.128 1.630
H 0.732 -1.590 0.715
H 0.730 -1.660 2.506
H 0.034 -3.001 1.565

13
C/C(O)=C/Cl and O, binding energy 5.4 kcal/mol
C 1.320 -1.628 0.570
C 0.249 -0.652 0.219
O 0.704 0.342 -0.563
C -1.005 -0.802 0.659
Cl -2.283 0.299 0.261
H 0.935 -2.424 1.200
H 1.733 -2.060 -0.341
H 2.128 -1.117 1.091
H 0.019 0.994 -0.789
H -1.304 -1.624 1.283
O -0.727 2.596 -1.424
H -1.532 2.676 -0.908
H -0.236 3.402 -1.259